**Geometry and vibrations (computed, gas phase, Å, at the energy minimum)**

OCC[C@H]1O[C@@H]1c1ccc(Cl)cc1, C10H11ClO2

Frequencies (harmonic, cm-1): 34, 53, 61, 99, 156, 171, 210, 279, 309, 347, 389, 415, 428, 438, 494, 503, 564, 638, 698, 726, 777, 837, 846, 854, 883, 908, 942, 966, 987, 1016, 1035, 1090, 1109, 1119, 1120, 1139, 1159, 1193, 1228, 1238, 1253, 1271, 1309, 1326, 1346, 1383, 1390, 1432, 1452, 1468, 1497, 1526, 1536, 1624, 1651, 2996, 3044, 3096, 3099, 3119, 3134, 3180, 3196, 3214, 3215, 3802
Zero-point energy: 120.1 kcal/mol
Entropy at 298.15 K (vibrations below 60 cm^-1 counted as 60): 461.9 J/(mol K)
Rotational constants (GHz): 2.856, 0.239, 0.231

24
OCC[C@H]1O[C@@H]1c1ccc(Cl)cc1
O 0.9641 -0.2509 -4.0074
C 1.8160 0.6079 -3.2756
C 2.0278 0.1272 -1.8464
C 0.7833 0.2962 -1.0256
O -0.3509 -0.4947 -1.4328
C 0.2450 -0.7557 -0.1558
C -0.5811 -0.4391 1.0344
C -1.6554 0.4441 0.9433
C -2.4030 0.7631 2.0686
C -2.0689 0.1915 3.2899
Cl -2.9968 0.5897 4.6959
C -1.0094 -0.6977 3.4005
C -0.2717 -1.0118 2.2653
H 0.2294 -0.4923 -3.4358
H 2.7647 0.6264 -3.8085
H 1.4216 1.6308 -3.2644
H 2.3244 -0.9224 -1.8659
H 2.8323 0.7010 -1.3811
H 0.5089 1.3175 -0.7748
H 0.7964 -1.6893 -0.1108
H -1.9146 0.8654 -0.0179
H -3.2399 1.4423 2.0048
H -0.7735 -1.1386 4.3575
H 0.5511 -1.7106 2.3422

Nc1nn[nH]c1CO[C@H]([C@H]1OCCCS1)S(N)(=O)=O, C8H15N5O4S2

Frequencies (harmonic, cm-1): 29, 37, 47, 70, 82, 111, 121, 130, 145, 177, 187, 199, 230, 245, 263, 289, 295, 320, 355, 376, 386, 388, 422, 440, 482, 500, 516, 546, 602, 651, 682, 685, 703, 742, 763, 776, 782, 806, 814, 844, 866, 908, 938, 951, 980, 1010, 1020, 1027, 1072, 1081, 1090, 1114, 1119, 1137, 1163, 1187, 1219, 1231, 1241, 1256, 1270, 1289, 1312, 1323, 1329, 1354, 1362, 1379, 1385, 1394, 1405, 1425, 1436, 1471, 1477, 1500, 1517, 1541, 1575, 1655, 1670, 3032, 3040, 3047, 3063, 3072, 3094, 3096, 3100, 3122, 3131, 3538, 3540, 3583, 3632, 3663
Zero-point energy: 166.8 kcal/mol
Entropy at 298.15 K (vibrations below 60 cm^-1 counted as 60): 587.3 J/(mol K)
Rotational constants (GHz): 0.433, 0.257, 0.192

34
Nc1nn[nH]c1CO[C@H]([C@H]1OCCCS1)S(N)(=O)=O
N 3.5000 2.1019 -0.1916
C 3.3873 0.7255 -0.3989
N 4.3438 -0.1379 0.0234
N 3.9499 -1.3623 -0.2348
N 2.7689 -1.2781 -0.8308
C 2.3511 0.0076 -0.9516
C 1.0277 0.3875 -1.4882
O 0.0052 0.0696 -0.5259
C -1.1146 -0.5830 -1.0217
C -2.4187 -0.1446 -0.3473
O -2.5551 -0.5629 0.9826
C -1.7357 0.1065 1.9508
C -2.0375 1.5887 2.0401
C -1.7200 2.3049 0.7382
S -2.7126 1.6296 -0.6195
S -0.8873 -2.3792 -0.9106
N -0.6178 -2.6557 0.6692
O -2.1088 -2.9667 -1.3568
O 0.3537 -2.6907 -1.5684
H 4.4017 2.3120 0.2113
H 3.3806 2.6385 -1.0369
H 2.2548 -2.1039 -1.1030
H 0.9947 1.4626 -1.6694
H 0.8208 -0.1343 -2.4228
H -1.2441 -0.4279 -2.0983
H -3.2238 -0.6395 -0.8895
H -0.6822 -0.0611 1.7236
H -1.9748 -0.3875 2.8898
H -1.4284 2.0101 2.8427
H -3.0876 1.7335 2.2961
H -1.9953 3.3569 0.7878
H -0.6615 2.2288 0.4999
H -1.4621 -2.8299 1.1945
H 0.1281 -3.3190 0.8157

CCc1nccc(OC)c1[C@H](O)c1nncs1, C11H13N3O2S

Frequencies (harmonic, cm-1): 26, 32, 58, 64, 76, 122, 169, 185, 191, 218, 221, 242, 272, 288, 303, 367, 407, 454, 497, 516, 522, 543, 566, 590, 622, 657, 659, 737, 756, 788, 802, 817, 828, 832, 860, 915, 920, 978, 1006, 1029, 1055, 1082, 1090, 1119, 1145, 1184, 1192, 1212, 1222, 1251, 1260, 1275, 1296, 1303, 1320, 1339, 1366, 1414, 1445, 1446, 1470, 1478, 1502, 1503, 1507, 1508, 1513, 1519, 1521, 1628, 1639, 3037, 3038, 3061, 3104, 3110, 3115, 3122, 3127, 3166, 3172, 3230, 3241, 3778
Zero-point energy: 147.6 kcal/mol
Entropy at 298.15 K (vibrations below 60 cm^-1 counted as 60): 534.4 J/(mol K)
Rotational constants (GHz): 0.616, 0.348, 0.284

30
CCc1nccc(OC)c1[C@H](O)c1nncs1
C 2.2071 -2.7961 0.6749
C 0.7200 -2.6937 0.3382
C 0.0996 -1.4670 0.9492
N -0.5085 -1.6633 2.1307
C -1.0723 -0.6151 2.7204
C -1.0774 0.6729 2.1977
C -0.4347 0.8664 0.9850
O -0.3405 2.0647 0.3496
C -1.0672 3.1540 0.9025
C 0.1780 -0.2137 0.3427
C 0.8777 0.0190 -0.9738
O 1.8893 1.0081 -0.9059
C -0.1116 0.3491 -2.0668
N -1.3025 -0.1586 -2.1515
N -1.9818 0.2701 -3.2648
C -1.2674 1.0898 -3.9766
S 0.2999 1.4151 -3.3583
H 2.7616 -1.9385 0.2922
H 2.6400 -3.7003 0.2498
H 2.3438 -2.8252 1.7548
H 0.1893 -3.5511 0.7461
H 0.5689 -2.7033 -0.7416
H -1.5562 -0.8069 3.6697
H -1.5646 1.4733 2.7306
H -0.9146 3.9862 0.2243
H -2.1285 2.9150 0.9592
H -0.6905 3.4119 1.8921
H 1.3971 -0.8896 -1.2698
H 1.4828 1.7895 -0.5154
H -1.6367 1.5374 -4.8852